A relaxed molecule: calculated positions (Å); atoms in no particular order

atom  x (Å)  y (Å)  z (Å)
C1    1.58   0.49   2.13
C2    0.65   2.44   1.06
H3    -2.93  -2.46  -1.10
H4    0.64   -1.37  1.69
H5    1.15   1.23   -3.41
H6    -3.16  -1.29  1.11
H7    -1.62  -1.99  1.63
H8    2.32   0.05   2.80
H9    0.65   3.50   0.89
C10   0.64   -0.30  1.51
C11   2.64   2.72   2.54
C12   1.59   1.87   1.91
H13   -1.97  -3.65  -0.21
F14   2.23   3.98   2.72
H15   -0.47  -2.53  -2.88
C16   -1.33  -0.61  -0.04
H17   0.05   -2.23  -0.47
C18   0.31   0.57   -3.26
C19   -2.09  -2.59  -0.42
C20   -0.32  0.25   0.65
C21   -0.66  -1.57  -2.40
H22   -1.02  2.07   -0.23
C23   -2.18  -1.62  0.78
C24   -0.85  -1.81  -0.91
H25   -1.99  0.02   -0.64
F26   3.75   2.79   1.79
H27   1.44   -0.92  -2.33
C28   0.46   -0.62  -2.67
F29   3.02   2.25   3.74
H30   -0.66  0.90   -3.60
H31   -1.59  -1.18  -2.82
C32   -0.30  1.63   0.44

Bonds of each atom but hydrogen, with their lengths:
C1: H8 1.09, C10 1.38, C12 1.40
C2: H9 1.07, C12 1.39, C32 1.39
C10: C1 1.38, H4 1.09, C20 1.40
C11: C12 1.49, F14 1.34, F26 1.34, F29 1.34
C12: C1 1.40, C2 1.39, C11 1.49
F14: C11 1.34
C16: C20 1.50, C23 1.55, C24 1.56, H25 1.09
C18: H5 1.08, C28 1.34, H30 1.08
C19: H3 1.09, H13 1.09, C23 1.55, C24 1.54
C20: C10 1.40, C16 1.50, C32 1.40
C21: H15 1.09, C24 1.52, C28 1.49, H31 1.09
C23: H6 1.09, H7 1.08, C16 1.55, C19 1.55
C24: C16 1.56, H17 1.09, C19 1.54, C21 1.52
F26: C11 1.34
C28: C18 1.34, C21 1.49, H27 1.08
F29: C11 1.34
C32: C2 1.39, C20 1.40, H22 1.08

Double bond: C18=C28
Aromatic bonds: C1:C10, C1:C12, C2:C12, C2:C32, C10:C20, C20:C32

SMILES: C=CC[C@@H]1CC[C@H]1c1ccc(C(F)(F)F)cc1

Atoms in the order of the SMILES: C18, C28, C21, C24, C19, C23, C16, C20, C10, C1, C12, C11, F29, F26, F14, C2, C32